Enthalpies of homolysis, computed (isolated molecules, 298.15 K, some bonds left out, from a machine-learned potential, ±0.019 eV)

N#CCCC(N)(O)O:

| bond | radicals formed | enthalpy of homolysis (eV) |
| --- | --- | --- |
| C-C | [C]#N + [CH2]CC(N)(O)O | 5.272 |
| C-C | [CH2]C#N + [CH2]C(N)(O)O | 3.709 |
| C-C | [CH2]CC#N + N[C](O)O | 3.910 |
| C-N | N#CCC[C](O)O + [NH2] | 4.041 |
| C-O | N#CCC[C](N)O + [OH] | 4.413 |
| C-H | N#C[CH]CC(N)(O)O + [H] | 4.044 |
| C-H | N#CC[CH]C(N)(O)O + [H] | 4.414 |
| N-H | N#CCCC([NH])(O)O + [H] | 4.557 |
| O-H | N#CCCC(N)([O])O + [H] | 4.624 |

NC(O)(Br)CBr:

| bond | radicals formed | enthalpy of homolysis (eV) |
| --- | --- | --- |
| C-N | [NH2] + O[C](Br)CBr | 3.845 |
| C-O | N[C](Br)CBr + [OH] | 3.978 |
| C-C | N[C](O)Br + [CH2]Br | 3.633 |
| C-H | NC(O)(Br)[CH]Br + [H] | 4.311 |

NC(O)(CCl)CCO:

| bond | radicals formed | enthalpy of homolysis (eV) |
| --- | --- | --- |
| C-N | [NH2] + OCC[C](O)CCl | 3.696 |
| C-O | N[C](CCl)CCO + [OH] | 4.009 |
| C-C | N[C](O)CCO + [CH2]Cl | 3.663 |
| C-Cl | [CH2]C(N)(O)CCO + [Cl] | 3.756 |
| C-C | [CH2]C(N)(O)CCl + [CH2]O | 3.854 |
| C-O | [CH2]CC(N)(O)CCl + [OH] | 4.114 |
| N-H | [NH]C(O)(CCl)CCO + [H] | 4.523 |
| O-H | NC([O])(CCl)CCO + [H] | 4.653 |
| C-H | NC(O)([CH]Cl)CCO + [H] | 4.334 |
| C-H | NC(O)([CH]CO)CCl + [H] | 4.343 |
| C-H | NC(O)(CCl)C[CH]O + [H] | 4.004 |
| O-H | NC(O)(CCl)CC[O] + [H] | 4.647 |

NC(O)(Cl)C[SiH3]:

| bond | radicals formed | enthalpy of homolysis (eV) |
| --- | --- | --- |
| C-N | [NH2] + O[C](Cl)C[SiH3] | 3.832 |
| C-O | N[C](Cl)C[SiH3] + [OH] | 4.156 |
| C-Cl | N[C](O)C[SiH3] + [Cl] | 3.618 |
| C-C | N[C](O)Cl + [CH2][SiH3] | 3.656 |
| N-H | [NH]C(O)(Cl)C[SiH3] + [H] | 4.442 |
| O-H | NC([O])(Cl)C[SiH3] + [H] | 4.625 |
| C-H | NC(O)(Cl)[CH][SiH3] + [H] | 4.288 |
| Si-H | NC(O)(Cl)C[SiH2] + [H] | 4.024 |

NC(O)(F)CCO:

| bond | radicals formed | enthalpy of homolysis (eV) |
| --- | --- | --- |
| C-N | [NH2] + OCC[C](O)F | 4.183 |
| C-O | N[C](F)CCO + [OH] | 4.567 |
| C-F | N[C](O)CCO + [F] | 5.243 |
| C-C | N[C](O)F + [CH2]CO | 4.137 |
| C-C | [CH2]C(N)(O)F + [CH2]O | 3.980 |
| C-O | [CH2]CC(N)(O)F + [OH] | 4.184 |
| N-H | [NH]C(O)(F)CCO + [H] | 4.608 |
| O-H | NC([O])(F)CCO + [H] | 4.792 |
| C-H | NC(O)(F)[CH]CO + [H] | 4.448 |
| C-H | NC(O)(F)C[CH]O + [H] | 4.171 |
| O-H | NC(O)(F)CC[O] + [H] | 4.599 |

NC(O)(S)CC(F)(F)F:

| bond | radicals formed | enthalpy of homolysis (eV) |
| --- | --- | --- |
| C-N | [NH2] + O[C](S)CC(F)(F)F | 3.566 |
| C-O | N[C](S)CC(F)(F)F + [OH] | 3.796 |
| C-S | N[C](O)CC(F)(F)F + [SH] | 2.910 |
| C-C | N[C](O)S + [CH2]C(F)(F)F | 3.564 |
| C-C | [CH2]C(N)(O)S + F[C](F)F | 4.199 |
| C-F | NC(O)(S)C[C](F)F + [F] | 5.441 |
| N-H | [NH]C(O)(S)CC(F)(F)F + [H] | 4.339 |
| S-H | NC(O)([S])CC(F)(F)F + [H] | 3.772 |
| C-H | NC(O)(S)[CH]C(F)(F)F + [H] | 4.380 |

NC(O)(S)CC=O:

| bond | radicals formed | enthalpy of homolysis (eV) |
| --- | --- | --- |
| C-N | [NH2] + O=CC[C](O)S | 3.659 |
| C-O | N[C](S)CC=O + [OH] | 3.889 |
| C-S | N[C](O)CC=O + [SH] | 2.977 |
| C-C | N[C](O)S + [CH2]C=O | 3.308 |
| C-C | [CH2]C(N)(O)S + [CH]=O | 3.611 |
| N-H | [NH]C(O)(S)CC=O + [H] | 4.414 |
| S-H | NC(O)([S])CC=O + [H] | 3.802 |
| C-H | NC(O)(S)[CH]C=O + [H] | 3.886 |
| C-H | NC(O)(S)C[C]=O + [H] | 3.907 |

NC(O)(S)CF:

| bond | radicals formed | enthalpy of homolysis (eV) |
| --- | --- | --- |
| C-N | [NH2] + O[C](S)CF | 3.748 |
| C-O | N[C](S)CF + [OH] | 3.900 |
| C-S | N[C](O)CF + [SH] | 3.035 |
| C-C | N[C](O)S + [CH2]F | 3.679 |
| C-F | [CH2]C(N)(O)S + [F] | 4.858 |
| N-H | [NH]C(O)(S)CF + [H] | 4.365 |
| S-H | NC(O)([S])CF + [H] | 3.821 |
| C-H | NC(O)(S)[CH]F + [H] | 4.393 |